**Computed reaction energies (gas phase, 298.15 K, ±2 to 4 kJ/mol)**

| reaction | type | heat of reaction (kJ/mol) | ΔG (kJ/mol) | log10 K |
| --- | --- | --- | --- | --- |
| C#CCNC(=O)NCSC + OO → C#CCNC(=O)NCS(C)=O + O | oxidation of the sulfur atom with hydrogen peroxide | -217 | -209 | 36.6 |
| C#CCNC(=O)NCSC + C → C#CC + CNC(=O)NCSC | exchange of groups with methane | 4 | -3 | 0.6 |
| C#CCNC(=O)NCSC + ClCl → C#CCNC(=O)NC(Cl)SC + Cl | chlorination of a saturated carbon | -118 | -116 | 20.3 |
| C#CCNC(=O)NCSC + O → C#CCNC(=O)O + CSCN | hydrolysis of the C(=O)-N bond | 16 | 6 | -1.1 |
| CC(=O)C(C)CCO + ClCl → CC(CCO)C(=O)CCl + Cl | chlorination of a saturated carbon | -107 | -104 | 18.2 |
| CC(=O)C(C)CCO + CO → COC(C)(O)C(C)CCO | addition of methanol to the carbonyl group | -29 | 32 | -5.6 |
| CC(=O)C(C)CCO + C#N → CC(CCO)C(C)(O)C#N | addition of hydrogen cyanide to the carbonyl group | -51 | 2 | -0.3 |
| CC(=O)C(C)CCO + NO → CC(=NO)C(C)CCO + O | oxime formation | -39 | -30 | 5.2 |
| N#CCC(=O)C=CCF + Br → N#CCC(=O)CC(Br)CF | addition of hydrogen bromide to the C=C bond | -65 | -18 | 3.2 |
| N#CCC(=O)C=CCF + O → N#CCC(=O)CC(O)CF | addition of water to the C=C bond | -47 | 3 | -0.5 |
| N#CCC(=O)C=CCF + C#N → N#CCC(O)(C#N)C=CCF | addition of hydrogen cyanide to the carbonyl group | -35 | 13 | -2.2 |
| N#CCC(=O)C=CCF + Cl → N#CCC(=O)C(Cl)CCF | addition of hydrogen chloride to the C=C bond | -53 | -6 | 1.1 |
| CC(=O)SCc1ccc(C)cc1 + O[N+](=O)[O-] → CC(=O)SCc1ccc(C)c([N+](=O)[O-])c1 + O | nitration of the aromatic ring with nitric acid | -120 | -109 | 19.2 |
| CC(=O)SCc1ccc(C)cc1 + ClCl → CC(=O)SCc1ccc(C)cc1Cl + Cl | chlorination of the aromatic ring | -127 | -123 | 21.6 |
| CC(=O)SCc1ccc(C)cc1 + ClCl → CC(=O)SCc1ccc(CCl)cc1 + Cl | chlorination of a saturated carbon | -114 | -109 | 19.1 |
| CC(=O)SCc1ccc(C)cc1 + O[N+](=O)[O-] → CC(=O)SCc1ccc(C)cc1[N+](=O)[O-] + O | nitration of the aromatic ring with nitric acid | -121 | -113 | 19.8 |
| C=CC(CC(C=C)N(C)C)C(=C)C + O → C=CC(CC(C(=C)C)C(C)O)N(C)C | addition of water to the C=C bond | -55 | -3 | 0.6 |
| C=CC(CC(C=C)N(C)C)C(=C)C + BrBr → C=CC(CC(C=C)C(C)(Br)CBr)N(C)C | addition of bromine to the C=C bond | -124 | -70 | 12.3 |
| C=CC(CC(C=C)N(C)C)C(=C)C + [H][H] → C=CC(CC(CC)C(=C)C)N(C)C | hydrogenation of the C=C bond | -124 | -88 | 15.4 |
| C=CC(CC(C=C)N(C)C)C(=C)C + ClCl → C=CC(CC(C=C)N(C)C)C(=C)CCl + Cl | chlorination of a saturated carbon | -113 | -108 | 18.9 |
| Fc1cc(Cl)n[nH]1 + O[N+](=O)[O-] → O=[N+]([O-])c1c(Cl)n[nH]c1F + O | nitration of the aromatic ring with nitric acid | -85 | -79 | 13.8 |
| Fc1cc(Cl)n[nH]1 + ClCl → Fc1[nH]nc(Cl)c1Cl + Cl | chlorination of the aromatic ring | -96 | -95 | 16.6 |
| CC(=NO)c1ccc(C(F)(F)F)cc1 + ClCl → CC(=NO)c1ccc(C(F)(F)F)cc1Cl + Cl | chlorination of the aromatic ring | -111 | -109 | 19.0 |
| CC(=NO)c1ccc(C(F)(F)F)cc1 + C → CC(=NO)c1ccc(C)cc1 + FC(F)F | exchange of groups with methane | 22 | 10 | -1.7 |
| CC(=NO)c1ccc(C(F)(F)F)cc1 + [H][H] → CC(NO)c1ccc(C(F)(F)F)cc1 | hydrogenation of the C=N bond | -49 | -13 | 2.3 |
| CC(=NO)c1ccc(C(F)(F)F)cc1 + ClCl → CC(=NO)c1ccc(C(F)(F)F)c(Cl)c1 + Cl | chlorination of the aromatic ring | -109 | -106 | 18.6 |
| C=CN1CCC(OC)CC1 + O → COC1CCN(CCO)CC1 | addition of water to the C=C bond | -23 | 24 | -4.3 |
| C=CN1CCC(OC)CC1 + Cl → COC1CCN(CCCl)CC1 | addition of hydrogen chloride to the C=C bond | -39 | 4 | -0.8 |
| C=CN1CCC(OC)CC1 + [H][H] → CCN1CCC(OC)CC1 | hydrogenation of the C=C bond | -106 | -70 | 12.2 |
| C=CN1CCC(OC)CC1 + Br → COC1CCN(CCBr)CC1 | addition of hydrogen bromide to the C=C bond | -48 | -4 | 0.8 |
| Sc1cc(Br)[nH]n1 + O[N+](=O)[O-] → O=[N+]([O-])c1c(S)n[nH]c1Br + O | nitration of the aromatic ring with nitric acid | -105 | -96 | 16.9 |
| Sc1cc(Br)[nH]n1 + Cl → Sc1cc(Cl)[nH]n1 + Br | exchange of bromine for chlorine | 5 | 5 | -0.9 |
| Sc1cc(Br)[nH]n1 + ClCl → Sc1n[nH]c(Br)c1Cl + Cl | chlorination of the aromatic ring | -106 | -105 | 18.4 |
| Nc1ccc(CC(=O)SCc2ccco2)cc1 + C → CC(=O)SCc1ccco1 + Cc1ccc(N)cc1 | exchange of groups with methane | 12 | -6 | 1.1 |
| Nc1ccc(CC(=O)SCc2ccco2)cc1 + O[N+](=O)[O-] → Nc1ccc(CC(=O)SCc2ccc([N+](=O)[O-])o2)cc1 + O | nitration of the aromatic ring with nitric acid | -120 | -109 | 19.0 |
| Nc1ccc(CC(=O)SCc2ccco2)cc1 + ClCl → Nc1ccc(CC(=O)SC(Cl)c2ccco2)cc1 + Cl | chlorination of a saturated carbon | -99 | -96 | 16.9 |
| Nc1ccc(CC(=O)SCc2ccco2)cc1 + ClCl → Nc1ccc(CC(=O)SCc2ccc(Cl)o2)cc1 + Cl | chlorination of the aromatic ring | -114 | -108 | 18.9 |
| O=[N+]([O-])c1ncc2c(c1CCO)CNC(Cl)C2 + C → CCO + Cc1c([N+](=O)[O-])ncc2c1CNC(Cl)C2 | exchange of groups with methane | -5 | -18 | 3.2 |
| O=[N+]([O-])c1ncc2c(c1CCO)CNC(Cl)C2 + 3 [H][H] → Nc1ncc2c(c1CCO)CNC(Cl)C2 + 2 O | reduction of the nitro group with hydrogen | -497 | -483 | 84.6 |
| O=[N+]([O-])c1ncc2c(c1CCO)CNC(Cl)C2 + ClCl → O=[N+]([O-])c1ncc2c(c1CCO)C(Cl)NC(Cl)C2 + Cl | chlorination of a saturated carbon | -145 | -143 | 25.0 |
| O=[N+]([O-])c1ncc2c(c1CCO)CNC(Cl)C2 → C=Cc1c([N+](=O)[O-])ncc2c1CNC(Cl)C2 + O | loss of water | 24 | -27 | 4.7 |
| CC(=O)OCC=NO + C → CC + O=COCC=NO | exchange of groups with methane | 43 | 42 | -7.3 |
| CC(=O)OCC=NO + [H][H] → CC(=O)OCCNO | hydrogenation of the C=N bond | -78 | -36 | 6.4 |
| CC(=O)OCC=NO + O → CC(=O)O + OCC=NO | hydrolysis of the C(=O)-O bond | 11 | 6 | -1.1 |
| CC(=O)OCC=NO + C → C=NO + CCOC(C)=O | exchange of groups with methane | 17 | 9 | -1.6 |